Conformers (calculated, isolated molecules, atoms numbered as in the SMILES, hydrogens last, from a machine-learned potential, ±0.4 kJ/mol):

CC(=O)NC=C=Cc1ccncc1:

conformer: shape | relative energy (kJ/mol)
- 1: C1-C2-N4-C5 179°; C2-N4-C5-C6 -180°; C6-C7-C8-C9 -176° | 0.0
- 2: C1-C2-N4-C5 -179°; C2-N4-C5-C6 179°; C6-C7-C8-C9 -176° | 0.0
- 3: C1-C2-N4-C5 177°; C2-N4-C5-C6 -180°; C6-C7-C8-C9 -4° | 0.1
- 4: C1-C2-N4-C5 0°; C2-N4-C5-C6 180°; C6-C7-C8-C9 177° | 9.4
- 5: C1-C2-N4-C5 -175°; C2-N4-C5-C6 -21°; C6-C7-C8-C9 -18° | 10.7

CCCC#CCC(C)C:

- 1: C1-C2-C3-C4 63°; C5-C6-C7-C8 -175° | 0.0
- 2: C1-C2-C3-C4 -63°; C5-C6-C7-C8 -176° | 0.1
- 3: C1-C2-C3-C4 64°; C5-C6-C7-C8 -62° | 0.2
- 4: C1-C2-C3-C4 -63°; C5-C6-C7-C8 -62° | 0.6
- 5: C1-C2-C3-C4 179°; C5-C6-C7-C8 63° | 1.0

CC(C)CNC(=O)OCC1CC1:

- 1: C1-C2-C4-N5 -63°; C2-C4-N5-C6 98°; C4-N5-C6-O7 4°; N5-C6-O8-C9 174°; C6-O8-C9-C10 -93° | 0.0
- 2: C1-C2-C4-N5 62°; C2-C4-N5-C6 80°; C4-N5-C6-O7 9°; N5-C6-O8-C9 -176°; C6-O8-C9-C10 78° | 0.5
- 3: C1-C2-C4-N5 175°; C2-C4-N5-C6 -79°; C4-N5-C6-O7 -3°; N5-C6-O8-C9 -180°; C6-O8-C9-C10 80° | 0.6
- 4: C1-C2-C4-N5 -63°; C2-C4-N5-C6 100°; C4-N5-C6-O7 2°; N5-C6-O8-C9 -176°; C6-O8-C9-C10 93° | 1.1
- 5: C1-C2-C4-N5 -63°; C2-C4-N5-C6 101°; C4-N5-C6-O7 4°; N5-C6-O8-C9 -177°; C6-O8-C9-C10 79° | 1.9

COC1(N(C)c2cccc(OC(F)(F)F)c2F)CCCCC1:

- 1: C1-O2-C3-N4 64°; O2-C3-N4-C5 61°; C3-N4-C6-C7 -89°; C9-C10-O11-C12 89°; C10-O11-C12-F13 -65°; O2 on C3 axial; N4 on C3 equatorial | 0.0
- 2: C1-O2-C3-N4 64°; O2-C3-N4-C5 63°; C3-N4-C6-C7 -89°; C9-C10-O11-C12 -8°; C10-O11-C12-F13 65°; O2 on C3 axial; N4 on C3 equatorial | 4.8
- 3: C1-O2-C3-N4 65°; O2-C3-N4-C5 63°; C3-N4-C6-C7 -90°; C9-C10-O11-C12 121°; C10-O11-C12-F13 -135°; O2 on C3 axial; N4 on C3 equatorial | 7.8
- 4: C1-O2-C3-N4 -66°; O2-C3-N4-C5 154°; C3-N4-C6-C7 80°; C9-C10-O11-C12 -7°; C10-O11-C12-F13 64°; O2 on C3 axial; N4 on C3 equatorial | 9.1
- 5: C1-O2-C3-N4 66°; O2-C3-N4-C5 41°; C3-N4-C6-C7 -49°; C9-C10-O11-C12 85°; C10-O11-C12-F13 176°; O2 on C3 axial; N4 on C3 equatorial | 10.6